**Computed conformers (isolated molecules, atoms numbered as in the SMILES, hydrogens last, ±0.004 eV)**

C#CCC/C=C/N

conformer: shape | relative energy (eV)
1: C2-C3-C4-C5 -178°; C3-C4-C5-C6 -117°; C5-C6-N7-H15 -18° | 0.000
2: C2-C3-C4-C5 -63°; C3-C4-C5-C6 -116°; C5-C6-N7-H15 17° | 0.001
3: C2-C3-C4-C5 66°; C3-C4-C5-C6 -116°; C5-C6-N7-H15 -147° | 0.009
4: C2-C3-C4-C5 66°; C3-C4-C5-C6 -111°; C5-C6-N7-H15 17° | 0.018
5: C2-C3-C4-C5 -179°; C3-C4-C5-C6 -1°; C5-C6-N7-H15 -146° | 0.037

C#CCC/C=C\N

1: C2-C3-C4-C5 66°; C3-C4-C5-C6 -97°; C5-C6-N7-H15 161° | 0.000
2: C2-C3-C4-C5 178°; C3-C4-C5-C6 -82°; C5-C6-N7-H15 -20° | 0.015
3: C2-C3-C4-C5 -63°; C3-C4-C5-C6 -117°; C5-C6-N7-H15 -24° | 0.047
4: C2-C3-C4-C5 67°; C3-C4-C5-C6 -99°; C5-C6-N7-H15 -143° | 0.050
5: C2-C3-C4-C5 -79°; C3-C4-C5-C6 10°; C5-C6-N7-H15 35° | 0.120

C#CCC/C=C/NC(C)=O

1: C2-C3-C4-C5 61°; C3-C4-C5-C6 118°; C5-C6-N7-C8 179°; C6-N7-C8-C9 -178° | 0.000
2: C2-C3-C4-C5 -177°; C3-C4-C5-C6 -116°; C5-C6-N7-C8 -180°; C6-N7-C8-C9 179° | 0.017
3: C2-C3-C4-C5 64°; C3-C4-C5-C6 -115°; C5-C6-N7-C8 178°; C6-N7-C8-C9 -178° | 0.025
4: C2-C3-C4-C5 -180°; C3-C4-C5-C6 -1°; C5-C6-N7-C8 179°; C6-N7-C8-C9 -178° | 0.035
5: C2-C3-C4-C5 -63°; C3-C4-C5-C6 -119°; C5-C6-N7-C8 180°; C6-N7-C8-C9 0° | 0.070

C#CCC/C=C\NC(C)=O

1: C2-C3-C4-C5 69°; C3-C4-C5-C6 -94°; C5-C6-N7-C8 -172°; C6-N7-C8-C9 -175° | 0.000
2: C2-C3-C4-C5 -179°; C3-C4-C5-C6 -109°; C5-C6-N7-C8 -180°; C6-N7-C8-C9 -178° | 0.053
3: C2-C3-C4-C5 62°; C3-C4-C5-C6 131°; C5-C6-N7-C8 -177°; C6-N7-C8-C9 179° | 0.070
4: C2-C3-C4-C5 -62°; C3-C4-C5-C6 -116°; C5-C6-N7-C8 179°; C6-N7-C8-C9 -177° | 0.072
5: C2-C3-C4-C5 -62°; C3-C4-C5-C6 -115°; C5-C6-N7-C8 -179°; C6-N7-C8-C9 178° | 0.073

C#CCC/C=C/S

1: C2-C3-C4-C5 -62°; C3-C4-C5-C6 -119°; C5-C6-S7-H15 0° | 0.000
2: C2-C3-C4-C5 177°; C3-C4-C5-C6 117°; C5-C6-S7-H15 0° | 0.008
3: C2-C3-C4-C5 65°; C3-C4-C5-C6 -115°; C5-C6-S7-H15 -1° | 0.015
4: C2-C3-C4-C5 -62°; C3-C4-C5-C6 -120°; C5-C6-S7-H15 -177° | 0.018
5: C2-C3-C4-C5 -178°; C3-C4-C5-C6 -117°; C5-C6-S7-H15 -178° | 0.019

C#CCC/C=C\S

1: C2-C3-C4-C5 -63°; C3-C4-C5-C6 -109°; C5-C6-S7-H15 -177° | 0.000
2: C2-C3-C4-C5 -176°; C3-C4-C5-C6 -108°; C5-C6-S7-H15 -179° | 0.006
3: C2-C3-C4-C5 64°; C3-C4-C5-C6 -106°; C5-C6-S7-H15 -150° | 0.013
4: C2-C3-C4-C5 67°; C3-C4-C5-C6 -104°; C5-C6-S7-H15 28° | 0.016
5: C2-C3-C4-C5 179°; C3-C4-C5-C6 -85°; C5-C6-S7-H15 2° | 0.017